**Proton affinities of C=COCCC, computed (gas phase, 298.15 K, machine-learned potential, ±1.8 kJ/mol)**

ion formed: atom; proton affinity (kJ/mol)
C=C[OH+]CCC: O; 783